# Computed enthalpies of homolysis of O=CC(CCc1ccccc1)c1ccc(Cl)cc1 (isolated molecules, 298.15 K, machine-learned potential, ±3 kJ/mol)

| bond | radicals formed | enthalpy of homolysis (kJ/mol) |
| --- | --- | --- |
| C-H | O=CC(CCc1ccccc1)c1c[c]c(Cl)cc1 + [H] | 476 |
| C-H | O=CC(CCc1cc[c]cc1)c1ccc(Cl)cc1 + [H] | 470 |
| C-H | O=CC(CCc1ccccc1)c1[c]cc(Cl)cc1 + [H] | 470 |
| C-H | O=CC(CCc1c[c]ccc1)c1ccc(Cl)cc1 + [H] | 468 |
| C-H | O=CC(CCc1[c]cccc1)c1ccc(Cl)cc1 + [H] | 467 |
| C-C | [CH2]CC(C=O)c1ccc(Cl)cc1 + [c]1ccccc1 | 433 |
| C-H | O=CC([CH]Cc1ccccc1)c1ccc(Cl)cc1 + [H] | 416 |
| C-Cl | O=CC(CCc1ccccc1)c1cc[c]cc1 + [Cl] | 403 |
| C-C | O=C[CH]CCc1ccccc1 + Clc1cc[c]cc1 | 393 |
| C-H | O=[C]C(CCc1ccccc1)c1ccc(Cl)cc1 + [H] | 374 |
| C-H | O=CC(C[CH]c1ccccc1)c1ccc(Cl)cc1 + [H] | 367 |
| C-H | O=C[C](CCc1ccccc1)c1ccc(Cl)cc1 + [H] | 338 |
| C-C | [CH2]C(C=O)c1ccc(Cl)cc1 + [CH2]c1ccccc1 | 330 |
| C-C | O=C[CH]c1ccc(Cl)cc1 + [CH2]Cc1ccccc1 | 305 |
| C-C | [CH]=O + Clc1ccc([CH]CCc2ccccc2)cc1 | 298 |